# Conformers (computed, gas phase, atoms numbered as in the SMILES, hydrogens last, ±0.004 eV)

## C#C[C@@H]1CCC[C@@H](S(C)(=O)=O)N1

conformer: shape, ΔE (eV)
1: C6-C7-S8-C9 59°; C2 on C3 axial; S8 on C7 equatorial, 0.000
2: C6-C7-S8-C9 -77°; C2 on C3 axial; S8 on C7 equatorial, 0.113
3: C6-C7-S8-C9 176°; C2 on C3 axial; S8 on C7 equatorial, 0.169
4: C6-C7-S8-C9 60°, 0.246
5: C6-C7-S8-C9 -179°, 0.254

## CC(=O)N[C@@H]1CCC[C@@H](C2CC2)C1

1: C1-C2-N4-C5 -178°; C2-N4-C5-C6 -160°; C8-C9-C10-C11 -153°; N4 on C5 axial; C10 on C9 equatorial, 0.000
2: C1-C2-N4-C5 -179°; C2-N4-C5-C6 -79°; C8-C9-C10-C11 -154°; N4 on C5 axial; C10 on C9 equatorial, 0.002
3: C1-C2-N4-C5 178°; C2-N4-C5-C6 -78°; C8-C9-C10-C11 -84°; N4 on C5 equatorial; C10 on C9 axial, 0.028
4: C1-C2-N4-C5 179°; C2-N4-C5-C6 -77°; C8-C9-C10-C11 44°; N4 on C5 axial; C10 on C9 equatorial, 0.072
5: C1-C2-N4-C5 179°; C2-N4-C5-C6 -78°; C8-C9-C10-C11 158°; N4 on C5 axial; C10 on C9 equatorial, 0.076

## CC(=O)N[C@@H]1CCC[C@H](C2CC2)C1

1: C1-C2-N4-C5 176°; C2-N4-C5-C6 -79°; C8-C9-C10-C11 83°; N4 on C5 equatorial; C10 on C9 equatorial, 0.000
2: C1-C2-N4-C5 -177°; C2-N4-C5-C6 -159°; C8-C9-C10-C11 -155°; N4 on C5 equatorial; C10 on C9 equatorial, 0.070
3: C1-C2-N4-C5 -176°; C2-N4-C5-C6 -159°; C8-C9-C10-C11 -45°; N4 on C5 equatorial; C10 on C9 equatorial, 0.074
4: C1-C2-N4-C5 177°; C2-N4-C5-C6 -82°; C8-C9-C10-C11 -154°; N4 on C5 equatorial; C10 on C9 equatorial, 0.077
5: C1-C2-N4-C5 13°; C2-N4-C5-C6 -152°; C8-C9-C10-C11 83°; N4 on C5 equatorial; C10 on C9 equatorial, 0.107

## CCc1cc(SC)nc(Cc2ccccc2)n1

1: C1-C2-C3-C4 -110°; C4-C5-S6-C7 179°; N8-C9-C10-C11 85°; C9-C10-C11-C12 87°, 0.000
2: C1-C2-C3-C4 107°; C4-C5-S6-C7 -178°; N8-C9-C10-C11 -81°; C9-C10-C11-C12 -83°, 0.000
3: C1-C2-C3-C4 111°; C4-C5-S6-C7 178°; N8-C9-C10-C11 81°; C9-C10-C11-C12 85°, 0.003

## FC(F)(F)[C@@H]1O[C@H]1C1CCC1

1: F1-C2-C5-O6 -78°; O6-C7-C8-C9 -66°, 0.000
2: F1-C2-C5-O6 164°; O6-C7-C8-C9 167°, 0.034
3: F1-C2-C5-O6 45°; O6-C7-C8-C9 -73°, 0.048
4: F1-C2-C5-O6 44°; O6-C7-C8-C9 173°, 0.060
5: F1-C2-C5-O6 45°; O6-C7-C8-C9 53°, 0.061

## C=C[C@@H](S/C=C\CN)C(=C)C

1: C1-C2-C3-S4 119°; C2-C3-S4-C5 -177°; C3-S4-C5-C6 157°; C5-C6-C7-N8 -139°; C6-C7-N8-H20 -176°, 0.000
2: C1-C2-C3-S4 118°; C2-C3-S4-C5 71°; C3-S4-C5-C6 -154°; C5-C6-C7-N8 139°; C6-C7-N8-H20 -67°, 0.003
3: C1-C2-C3-S4 -139°; C2-C3-S4-C5 -173°; C3-S4-C5-C6 -153°; C5-C6-C7-N8 139°; C6-C7-N8-H20 -66°, 0.009
4: C1-C2-C3-S4 110°; C2-C3-S4-C5 176°; C3-S4-C5-C6 -153°; C5-C6-C7-N8 131°; C6-C7-N8-H20 -55°, 0.018
5: C1-C2-C3-S4 119°; C2-C3-S4-C5 70°; C3-S4-C5-C6 -151°; C5-C6-C7-N8 126°; C6-C7-N8-H20 -56°, 0.018